## Computed conformers (isolated molecules, atoms numbered as in the SMILES, hydrogens last, ±0.4 kJ/mol)

### CC#C[C@H]1CC[C@@H](C(=O)O)CC1

conformer: shape | energy above the lowest (kJ/mol)
1: C6-C7-C8-O9 -9°; C7-C8-O10-H22 178°; C3 on C4 equatorial; C8 on C7 axial | 0.0
2: C6-C7-C8-O9 134°; C7-C8-O10-H22 -178°; C3 on C4 equatorial; C8 on C7 axial | 0.0
3: C6-C7-C8-O9 -3°; C7-C8-O10-H22 -2°; C3 on C4 equatorial; C8 on C7 axial | 21.3
4: C6-C7-C8-O9 112°; C7-C8-O10-H22 178° | 21.6
5: C6-C7-C8-O9 27°; C7-C8-O10-H22 -177° | 22.7

### CC#C[C@H]1CC[C@@H](C(C)(C)C)CC1

1: C6-C7-C8-C9 63°; C3 on C4 axial; C8 on C7 equatorial | 0.0
2: C6-C7-C8-C9 -50° | 22.4
3: C6-C7-C8-C9 -67° | 23.6

### CC#C[C@H]1CC[C@H](C(C)(C)C)CC1

1: C6-C7-C8-C9 58°; C3 on C4 equatorial; C8 on C7 equatorial | 0.0
2: C6-C7-C8-C9 168° | 23.4
3: C6-C7-C8-C9 166° | 23.7

### CC#C[C@H]1CC[C@H](C=O)CC1

1: C6-C7-C8-O9 0°; C3 on C4 equatorial; C8 on C7 equatorial | 0.0
2: C6-C7-C8-O9 7°; C3 on C4 axial; C8 on C7 axial | 0.8
3: C6-C7-C8-O9 119°; C3 on C4 equatorial; C8 on C7 equatorial | 1.9
4: C6-C7-C8-O9 119°; C3 on C4 axial; C8 on C7 axial | 11.6
5: C6-C7-C8-O9 -120° | 23.2

### CC#C[C@H]1CC[C@H](CC#N)CC1

1: C6-C7-C8-C9 -62°; C3 on C4 equatorial; C8 on C7 equatorial | 0.0
2: C6-C7-C8-C9 61°; C3 on C4 equatorial; C8 on C7 equatorial | 0.2
3: C6-C7-C8-C9 60°; C3 on C4 axial; C8 on C7 axial | 6.5
4: C6-C7-C8-C9 -64°; C3 on C4 axial; C8 on C7 axial | 13.9
5: C6-C7-C8-C9 172° | 26.5

### CC#C[C@H]1CC[C@@H](CCO)CC1

1: C6-C7-C8-C9 -60°; C7-C8-C9-O10 -57°; C8-C9-O10-H26 -178°; C3 on C4 axial; C8 on C7 equatorial | 0.0
2: C6-C7-C8-C9 -179°; C7-C8-C9-O10 59°; C8-C9-O10-H26 180° | 24.2
3: C6-C7-C8-C9 -180°; C7-C8-C9-O10 63°; C8-C9-O10-H26 -66° | 26.1
4: C6-C7-C8-C9 -165°; C7-C8-C9-O10 63°; C8-C9-O10-H26 180° | 26.2
5: C6-C7-C8-C9 -177°; C7-C8-C9-O10 177°; C8-C9-O10-H26 177° | 26.5